**Bonds broken and formed, calculated (gas phase, 298.15 K, bond dissociation enthalpies in kJ/mol, machine-learned potential, ±2 kJ/mol)**

C=C(Cl)c1nnnn1C + hydrogen, [H][H] → Cn1cnnn1 + vinyl chloride, C=CCl: ΔH -18 kJ/mol
  broken: C-C in C=C(Cl)c1nnnn1C 507, H-H in hydrogen, [H][H] 435
  formed: C-H in Cn1cnnn1 506, C-H in vinyl chloride, C=CCl 454

C=C(N)C1CCCCN1 + chloromethane, CCl → methane, C + C=C(N)C1CCC(Cl)CN1: ΔH -34 kJ/mol
  broken: H-C in C=C(N)C1CCCCN1 417, C-Cl in chloromethane, CCl 350
  formed: H-C in methane, C 438, C-Cl in C=C(N)C1CCC(Cl)CN1 363

C=C(NN)N1CC1 + methane, C → CNN + C=CN1CC1: ΔH 65 kJ/mol
  broken: N-C in C=C(NN)N1CC1 338, C-H in methane, C 438
  formed: N-C in CNN 275, C-H in C=CN1CC1 436